Calculated conformers of CO/N=C\c1cc(F)[nH]c1Cl (isolated molecules, atoms numbered as in the SMILES, hydrogens last, ±0.1 kcal/mol):

conformer	shape	energy above the lowest (kcal/mol)
1	C1-O2-N3-C4 180°; N3-C4-C5-C6 0°	0.00
2	C1-O2-N3-C4 -179°; N3-C4-C5-C6 -140°	3.74